## Geometry and vibrations (calculated, gas phase, Å, at the energy minimum)

### C[S@@](=O)/C=C/C=C\CN, C6H11NOS

20
C[S@@](=O)/C=C/C=C\CN
C -2.6992 2.1807 1.6066
S -1.2534 1.4220 2.3632
O -1.5644 -0.0160 2.5316
C -0.1995 1.5705 0.9478
C 0.2979 0.4639 0.3841
C 1.2080 0.4887 -0.7470
C 1.7533 -0.5869 -1.3373
C 1.5487 -2.0196 -0.9623
N 1.1922 -2.7828 -2.1602
H -2.9808 1.5862 0.7405
H -2.4627 3.2050 1.3229
H -3.4879 2.1708 2.3546
H 0.0561 2.5774 0.6391
H -0.0163 -0.4827 0.8079
H 1.4594 1.4683 -1.1371
H 2.4075 -0.4330 -2.1873
H 2.4960 -2.4187 -0.5931
H 0.8249 -2.1121 -0.1496
H 1.1492 -3.7699 -1.9460
H 0.2710 -2.5118 -2.4785

Vibrational wavenumbers, cm⁻¹: 36, 52, 91, 111, 175, 218, 238, 254, 279, 328, 339, 400, 457, 538, 616, 692, 740, 776, 833, 855, 912, 950, 974, 981, 1018, 1022, 1087, 1117, 1150, 1175, 1207, 1266, 1309, 1328, 1338, 1398, 1449, 1454, 1472, 1510, 1630, 1660, 1696, 3026, 3043, 3063, 3150, 3151, 3160, 3170, 3172, 3177, 3503, 3591
Zero-point energy: 103.4 kcal/mol
Entropy at 298.15 K (vibrations below 60 cm^-1 counted as 60): 434.9 J/(mol K)
Rotational constants (GHz): 3.123, 0.514, 0.480

### C[S@@](=O)/C=C\C=C/CN, C6H11NOS

20
C[S@@](=O)/C=C\C=C/CN
C -3.6436 -0.5840 0.2594
S -2.5011 0.4271 1.2112
O -2.9937 0.4072 2.6082
C -1.1545 -0.7248 1.1402
C 0.0050 -0.4925 0.5055
C 0.3257 0.7067 -0.2505
C 1.4496 0.8964 -0.9628
C 2.6004 -0.0513 -1.1233
N 3.8733 0.4723 -0.6243
H -3.2613 -0.7068 -0.7522
H -3.7529 -1.5443 0.7595
H -4.5944 -0.0566 0.2481
H -1.3274 -1.6236 1.7217
H 0.7604 -1.2656 0.5683
H -0.4049 1.5052 -0.2243
H 1.5682 1.8508 -1.4655
H 2.4070 -0.9984 -0.6244
H 2.7334 -0.2823 -2.1811
H 4.1436 1.2932 -1.1504
H 3.7672 0.7712 0.3367

Vibrational wavenumbers, cm⁻¹: 25, 47, 54, 115, 190, 203, 226, 262, 272, 305, 353, 415, 481, 531, 647, 693, 726, 777, 811, 856, 908, 952, 967, 975, 994, 1016, 1077, 1099, 1112, 1175, 1229, 1286, 1328, 1344, 1375, 1390, 1448, 1453, 1471, 1499, 1616, 1666, 1689, 3042, 3056, 3110, 3144, 3151, 3155, 3157, 3174, 3182, 3498, 3584
Zero-point energy: 103.4 kcal/mol
Entropy at 298.15 K (vibrations below 60 cm^-1 counted as 60): 437.3 J/(mol K)
Rotational constants (GHz): 4.217, 0.474, 0.464